## Computed conformers (isolated molecules, atoms numbered as in the SMILES, hydrogens last, from a machine-learned potential, ±0.4 kJ/mol)

### CN(C)C[C@H](O)[C@@H](O)CCl

conformer	shape	energy above the lowest (kJ/mol)
1	C1-N2-C4-C5 -75°; N2-C4-C5-O6 -44°; C4-C5-O6-H20 25°; C4-C5-C7-O8 172°; C5-C7-O8-H22 -42°; hydrogen bond O6-H···N2 2.03 Å; hydrogen bond O8-H···O6 2.10 Å	0.00
2	C1-N2-C4-C5 161°; N2-C4-C5-O6 -49°; C4-C5-O6-H20 28°; C4-C5-C7-O8 49°; C5-C7-O8-H22 170°; hydrogen bond O6-H···N2 2.11 Å	0.06
3	C1-N2-C4-C5 -90°; N2-C4-C5-O6 69°; C4-C5-O6-H20 -94°; C4-C5-C7-O8 75°; C5-C7-O8-H22 -56°; hydrogen bond O6-H···O8 2.13 Å; hydrogen bond O8-H···N2 1.94 Å	3.52
4	C1-N2-C4-C5 -165°; N2-C4-C5-O6 -168°; C4-C5-O6-H20 -165°; C4-C5-C7-O8 169°; C5-C7-O8-H22 178°; hydrogen bond O6-H···O8 2.09 Å	4.72
5	C1-N2-C4-C5 -144°; N2-C4-C5-O6 37°; C4-C5-O6-H20 -22°; C4-C5-C7-O8 85°; C5-C7-O8-H22 38°; hydrogen bond O6-H···N2 1.98 Å; hydrogen bond O8-H···O6 2.07 Å	5.68

### CN(C)C[C@H](O)[C@H](O)P(C)C

conformer	shape	energy above the lowest (kJ/mol)
1	C1-N2-C4-C5 74°; N2-C4-C5-O6 -179°; C4-C5-O6-H21 -167°; C4-C5-C7-O8 -62°; C5-C7-O8-H23 41°; hydrogen bond O8-H···N2 1.87 Å	0.00
2	C1-N2-C4-C5 162°; N2-C4-C5-O6 -43°; C4-C5-O6-H21 25°; C4-C5-C7-O8 65°; C5-C7-O8-H23 44°; hydrogen bond O6-H···N2 2.03 Å; hydrogen bond O8-H···O6 2.17 Å	2.03
3	C1-N2-C4-C5 160°; N2-C4-C5-O6 71°; C4-C5-O6-H21 -99°; C4-C5-C7-O8 67°; C5-C7-O8-H23 -52°; hydrogen bond O6-H···O8 2.26 Å; hydrogen bond O8-H···N2 1.95 Å	8.18
4	C1-N2-C4-C5 -77°; N2-C4-C5-O6 -48°; C4-C5-O6-H21 30°; C4-C5-C7-O8 -60°; C5-C7-O8-H23 -161°; hydrogen bond O6-H···N2 2.07 Å	9.70
5	C1-N2-C4-C5 64°; N2-C4-C5-O6 178°; C4-C5-O6-H21 -68°; C4-C5-C7-O8 -178°; C5-C7-O8-H23 -39°; hydrogen bond O8-H···O6 2.21 Å	15.23

### CN(C)C[C@H](O)[C@@H](O)P(C)C

conformer	shape	energy above the lowest (kJ/mol)
1	C1-N2-C4-C5 -73°; N2-C4-C5-O6 -45°; C4-C5-O6-H21 26°; C4-C5-C7-O8 68°; C5-C7-O8-H23 43°; hydrogen bond O6-H···N2 2.05 Å; hydrogen bond O8-H···O6 2.15 Å	0.00
2	C1-N2-C4-C5 162°; N2-C4-C5-O6 -46°; C4-C5-O6-H21 29°; C4-C5-C7-O8 175°; C5-C7-O8-H23 -42°; hydrogen bond O6-H···N2 2.08 Å; hydrogen bond O8-H···O6 2.14 Å	9.41
3	C1-N2-C4-C5 82°; N2-C4-C5-O6 180°; C4-C5-O6-H21 175°; C4-C5-C7-O8 -70°; C5-C7-O8-H23 49°; hydrogen bond O8-H···N2 1.90 Å	11.83
4	C1-N2-C4-C5 161°; N2-C4-C5-O6 -44°; C4-C5-O6-H21 25°; C4-C5-C7-O8 71°; C5-C7-O8-H23 41°; hydrogen bond O6-H···N2 2.04 Å; hydrogen bond O8-H···O6 2.10 Å	12.96
5	C1-N2-C4-C5 -92°; N2-C4-C5-O6 68°; C4-C5-O6-H21 -99°; C4-C5-C7-O8 77°; C5-C7-O8-H23 -56°; hydrogen bond O6-H···O8 2.08 Å; hydrogen bond O8-H···N2 1.95 Å	17.41

### CN(C)C[C@H](O)CO

conformer	shape	energy above the lowest (kJ/mol)
1	C1-N2-C4-C5 162°; N2-C4-C5-O6 -46°; C4-C5-O6-H18 28°; C4-C5-C7-O8 63°; C5-C7-O8-H21 50°; hydrogen bond O6-H···N2 2.08 Å	0.00
2	C1-N2-C4-C5 -74°; N2-C4-C5-O6 -49°; C4-C5-O6-H18 31°; C4-C5-C7-O8 179°; C5-C7-O8-H21 -51°; hydrogen bond O6-H···N2 2.14 Å	3.46
3	C1-N2-C4-C5 149°; N2-C4-C5-O6 70°; C4-C5-O6-H18 -99°; C4-C5-C7-O8 74°; C5-C7-O8-H21 -56°; hydrogen bond O6-H···O8 2.15 Å; hydrogen bond O8-H···N2 1.97 Å	5.17
4	C1-N2-C4-C5 -164°; N2-C4-C5-O6 179°; C4-C5-O6-H18 176°; C4-C5-C7-O8 -69°; C5-C7-O8-H21 51°; hydrogen bond O8-H···N2 1.97 Å	10.53
5	C1-N2-C4-C5 163°; N2-C4-C5-O6 -49°; C4-C5-O6-H18 30°; C4-C5-C7-O8 -65°; C5-C7-O8-H21 -73°; hydrogen bond O6-H···N2 2.13 Å	12.20

### COC(=O)[C@H](O)[C@@H](O)CC(=O)O

conformer	shape	energy above the lowest (kJ/mol)
1	C1-O2-C3-O4 3°; O2-C3-C5-O6 -174°; C3-C5-O6-H17 -15°; C3-C5-C7-O8 50°; C5-C7-O8-H19 180°; hydrogen bond O6-H···O4 2.07 Å; hydrogen bond O8-H···O11 2.05 Å	0.00
2	C1-O2-C3-O4 2°; O2-C3-C5-O6 178°; C3-C5-O6-H17 6°; C3-C5-C7-O8 58°; C5-C7-O8-H19 57°; hydrogen bond O6-H···O4 2.02 Å	5.85
3	C1-O2-C3-O4 -3°; O2-C3-C5-O6 14°; C3-C5-O6-H17 -36°; C3-C5-C7-O8 55°; C5-C7-O8-H19 89°; hydrogen bond O8-H···O11 1.91 Å	9.96
4	C1-O2-C3-O4 -2°; O2-C3-C5-O6 -56°; C3-C5-O6-H17 -162°; C3-C5-C7-O8 170°; C5-C7-O8-H19 -174°; hydrogen bond O6-H···O8 2.07 Å; hydrogen bond O8-H···O11 2.06 Å	12.70
5	C1-O2-C3-O4 -2°; O2-C3-C5-O6 -88°; C3-C5-O6-H17 -83°; C3-C5-C7-O8 69°; C5-C7-O8-H19 -67°; hydrogen bond O6-H···O8 2.19 Å; hydrogen bond O8-H···O4 2.08 Å	13.79